## Conformers, computed (gas phase, atoms numbered as in the SMILES, hydrogens last, machine-learned potential, ±0.4 kJ/mol)

### CC(C)[C@]1([Si](C)(C)C)C[C@H]2CSCS[C@@]2(Cl)C1

{"conformer": "1", "shape": "C1-C2-C4-Si5 171°; C2-C4-Si5-C6 -27°; C9 on C10 axial; Cl16 on C15 axial; C17 on C15 equatorial", "relative_energy_kj_per_mol": 0.00}
{"conformer": "2", "shape": "C1-C2-C4-Si5 -73°; C2-C4-Si5-C6 -76°; C9 on C10 axial; Cl16 on C15 axial; C17 on C15 equatorial", "relative_energy_kj_per_mol": 5.29}
{"conformer": "3", "shape": "C1-C2-C4-Si5 79°; C2-C4-Si5-C6 -48°", "relative_energy_kj_per_mol": 9.97}
{"conformer": "4", "shape": "C1-C2-C4-Si5 47°; C2-C4-Si5-C6 -77°", "relative_energy_kj_per_mol": 10.43}
{"conformer": "5", "shape": "C1-C2-C4-Si5 80°; C2-C4-Si5-C6 -50°", "relative_energy_kj_per_mol": 17.15}

### CC(C)[C@]1([Si](C)(C)C)C[C@@H]2CSCS[C@]2(Cl)C1

{"conformer": "1", "shape": "C1-C2-C4-Si5 73°; C2-C4-Si5-C6 72°; C9 on C10 axial; Cl16 on C15 axial; C17 on C15 equatorial", "relative_energy_kj_per_mol": 0.00}
{"conformer": "2", "shape": "C1-C2-C4-Si5 -56°; C2-C4-Si5-C6 83°; C9 on C10 axial; Cl16 on C15 axial; C17 on C15 equatorial", "relative_energy_kj_per_mol": 8.08}
{"conformer": "3", "shape": "C1-C2-C4-Si5 -55°; C2-C4-Si5-C6 80°; C9 on C10 axial; Cl16 on C15 axial; C17 on C15 equatorial", "relative_energy_kj_per_mol": 8.08}
{"conformer": "4", "shape": "C1-C2-C4-Si5 -66°; C2-C4-Si5-C6 -30°", "relative_energy_kj_per_mol": 21.08}

### CC(C)[C@]1([Si](C)(C)C)C[C@@H]2CSCS[C@@]2(Cl)C1

{"conformer": "1", "shape": "C1-C2-C4-Si5 73°; C2-C4-Si5-C6 -169°; C9 on C10 equatorial; Cl16 on C15 axial; C17 on C15 equatorial", "relative_energy_kj_per_mol": 0.00}
{"conformer": "2", "shape": "C1-C2-C4-Si5 -179°; C2-C4-Si5-C6 80°; C9 on C10 equatorial; Cl16 on C15 axial; C17 on C15 equatorial", "relative_energy_kj_per_mol": 7.46}
{"conformer": "3", "shape": "C1-C2-C4-Si5 180°; C2-C4-Si5-C6 83°; C9 on C10 equatorial; Cl16 on C15 axial; C17 on C15 equatorial", "relative_energy_kj_per_mol": 7.49}
{"conformer": "4", "shape": "C1-C2-C4-Si5 71°; C2-C4-Si5-C6 -53°", "relative_energy_kj_per_mol": 23.67}

### CNc1nnsc1CCC[C@H]1CCS[C@H]2SCC[C@H]12

{"conformer": "1", "shape": "C1-N2-C3-N4 -20°; S6-C7-C8-C9 -106°; C7-C8-C9-C10 58°; C8-C9-C10-C11 57°; C9-C10-C11-C12 56°; C10 on C11 equatorial; S16 on C15 equatorial; C18 on C19 equatorial", "relative_energy_kj_per_mol": 0.00}
{"conformer": "2", "shape": "C1-N2-C3-N4 -20°; S6-C7-C8-C9 -106°; C7-C8-C9-C10 64°; C8-C9-C10-C11 171°; C9-C10-C11-C12 58°; C10 on C11 equatorial; S16 on C15 equatorial; C18 on C19 equatorial", "relative_energy_kj_per_mol": 2.70}
{"conformer": "3", "shape": "C1-N2-C3-N4 -13°; S6-C7-C8-C9 100°; C7-C8-C9-C10 -65°; C8-C9-C10-C11 175°; C9-C10-C11-C12 62°; C10 on C11 equatorial; S16 on C15 equatorial; C18 on C19 equatorial", "relative_energy_kj_per_mol": 3.23}
{"conformer": "4", "shape": "C1-N2-C3-N4 -24°; S6-C7-C8-C9 -81°; C7-C8-C9-C10 -63°; C8-C9-C10-C11 179°; C9-C10-C11-C12 -67°; C10 on C11 equatorial; S16 on C15 equatorial; C18 on C19 equatorial", "relative_energy_kj_per_mol": 3.46}
{"conformer": "5", "shape": "C1-N2-C3-N4 -137°; S6-C7-C8-C9 -110°; C7-C8-C9-C10 65°; C8-C9-C10-C11 -85°; C9-C10-C11-C12 149°; C10 on C11 equatorial; S16 on C15 equatorial; C18 on C19 equatorial", "relative_energy_kj_per_mol": 4.96}

### CNc1nnsc1CCC[C@H]1CCS[C@H]2SCC[C@@H]12

{"conformer": "1", "shape": "C1-N2-C3-N4 -6°; S6-C7-C8-C9 -111°; C7-C8-C9-C10 63°; C8-C9-C10-C11 -78°; C9-C10-C11-C12 -179°; C10 on C11 equatorial; S16 on C15 equatorial; C18 on C19 axial", "relative_energy_kj_per_mol": 0.00}
{"conformer": "2", "shape": "C1-N2-C3-N4 -15°; S6-C7-C8-C9 100°; C7-C8-C9-C10 -58°; C8-C9-C10-C11 -58°; C9-C10-C11-C12 177°; C10 on C11 equatorial; S16 on C15 equatorial; C18 on C19 axial", "relative_energy_kj_per_mol": 3.23}
{"conformer": "3", "shape": "C1-N2-C3-N4 -20°; S6-C7-C8-C9 -107°; C7-C8-C9-C10 62°; C8-C9-C10-C11 174°; C9-C10-C11-C12 67°; C10 on C11 equatorial; S16 on C15 equatorial; C18 on C19 axial", "relative_energy_kj_per_mol": 4.21}
{"conformer": "4", "shape": "C1-N2-C3-N4 -25°; S6-C7-C8-C9 -84°; C7-C8-C9-C10 -64°; C8-C9-C10-C11 175°; C9-C10-C11-C12 68°; C10 on C11 equatorial; S16 on C15 equatorial; C18 on C19 axial", "relative_energy_kj_per_mol": 4.44}
{"conformer": "5", "shape": "C1-N2-C3-N4 -16°; S6-C7-C8-C9 94°; C7-C8-C9-C10 179°; C8-C9-C10-C11 -176°; C9-C10-C11-C12 177°; C10 on C11 equatorial; S16 on C15 equatorial; C18 on C19 axial", "relative_energy_kj_per_mol": 6.15}

### CNc1nnsc1CCC[C@H]1CCS[C@@H]2SCC[C@H]12

{"conformer": "1", "shape": "C1-N2-C3-N4 11°; S6-C7-C8-C9 54°; C7-C8-C9-C10 61°; C8-C9-C10-C11 100°; C9-C10-C11-C12 173°; C10 on C11 axial; S16 on C15 equatorial; C18 on C19 axial", "relative_energy_kj_per_mol": 0.00}
{"conformer": "2", "shape": "C1-N2-C3-N4 -133°; S6-C7-C8-C9 -115°; C7-C8-C9-C10 64°; C8-C9-C10-C11 -175°; C9-C10-C11-C12 163°; C10 on C11 axial; S16 on C15 equatorial; C18 on C19 axial", "relative_energy_kj_per_mol": 2.61}
{"conformer": "3", "shape": "C1-N2-C3-N4 13°; S6-C7-C8-C9 -97°; C7-C8-C9-C10 -176°; C8-C9-C10-C11 -177°; C9-C10-C11-C12 165°; C10 on C11 axial; S16 on C15 equatorial; C18 on C19 axial", "relative_energy_kj_per_mol": 2.94}
{"conformer": "4", "shape": "C1-N2-C3-N4 20°; S6-C7-C8-C9 100°; C7-C8-C9-C10 176°; C8-C9-C10-C11 57°; C9-C10-C11-C12 52°; C10 on C11 axial; S16 on C15 equatorial; C18 on C19 axial", "relative_energy_kj_per_mol": 3.28}
{"conformer": "5", "shape": "C1-N2-C3-N4 -22°; S6-C7-C8-C9 -75°; C7-C8-C9-C10 -70°; C8-C9-C10-C11 74°; C9-C10-C11-C12 59°; C10 on C11 axial; S16 on C15 equatorial; C18 on C19 axial", "relative_energy_kj_per_mol": 3.68}